Computed interaction energies (isolated molecules, molecules kept rigid in the shapes that they have in contact, zero with the same shapes far apart, from a machine-learned potential, ±0.4 kJ/mol)

N[C@@H](O)CF and hydrogen chloride, Cl, N···H

distance (Å)  energy (kJ/mol)
1.35          -14.5
1.55          -35.6
1.75          -40.2
1.95          -37.7
2.15          -32.5
2.45          -24.2
2.75          -17.3
3.25          -9.6
3.75          -5.4
4.75          -1.9
5.75          -0.8
7.75          -0.2

CC(=O)NCBr and hydrogen sulfide, S, Br···S

distance (Å)  energy (kJ/mol)
3.68          -14.3
3.88          -19.4
4.08          -20.7
4.28          -19.9
4.48          -18.1
4.78          -14.8
5.08          -11.7
5.58          -7.7
6.08          -5.1
7.08          -2.5
8.08          -1.3
10.08         -0.6

ethylene glycol, OCCO and sulfur dioxide, O=S=O, O···S

distance (Å)  energy (kJ/mol)
2.26          -15.8
2.46          -27.1
2.66          -29.6
2.86          -28.1
3.06          -24.7
3.36          -19.1
3.66          -14.3
4.16          -8.8
4.66          -5.6
5.66          -2.6
6.66          -1.4
8.66          -0.5